Bond lengths and angles of CSc1cc(Br)no1, calculated (isolated molecules, atoms numbered as in the SMILES, hydrogens last)

bond	length (Å)
C1-S2	1.803
S2-C3	1.734
C3:C4	1.361
C4:C5	1.414
C5-Br6	1.859
C5:N7	1.306
N7:O8	1.407
O8:C3	1.344
C1-H9	1.085
C1-H10	1.085
C1-H11	1.087
C4-H12	1.073

angle	value (degrees)
C1-S2-C3	100.1
S2-C3-C4	130.7
S2-C3-O8	118.8
C4-C3-O8	110.5
C3-C4-C5	102.4
C4-C5-Br6	126.6
C4-C5-N7	114.0
Br6-C5-N7	119.5
C5-N7-O8	104.0
N7-O8-C3	109.1